Interaction energies of C=C(C)C[SiH3] and aniline, Nc1ccccc1, C···C, computed (isolated molecules, molecules kept rigid in the shapes that they have in contact, zero with the same shapes far apart, machine-learned potential, ±0.1 kcal/mol):

distance (Å),energy (kcal/mol)
2.99,-2.5
3.19,-4.5
3.39,-5.0
3.59,-4.8
3.79,-4.2
4.09,-3.3
4.39,-2.5
4.89,-1.5
5.39,-0.9
6.39,-0.4
7.39,-0.2
9.39,-0.1